## Calculated tautomeric equilibria (isolated molecules, 298.15 K, from a machine-learned potential, ±0.03 eV)

tautomer A: tautomer B | ΔH (A to B) (eV) | ΔG (A to B) (eV)
- CC(=O)ON1CC(S(C)(=O)=O)C=C1O: CC(=O)ON1CC(S(C)(=O)=O)CC1=O | -0.717 | -0.741
- C=C(O)ON1CC(S(C)(=O)=O)CC1=O: CC(=O)ON1CC(S(C)(=O)=O)CC1=O | -1.001 | -1.063
- C=C(O)ON1CC(S(C)(=O)=O)C=C1O: CC(=O)ON1CC(S(C)(=O)=O)CC1=O | -1.845 | -1.884